Electron affinities of radicals (computed, gas phase, 298.15 K, from a machine-learned potential, ±1.9 kJ/mol)

radical: anion; electron affinity (kJ/mol)
- [NH]NC(=S)NCF: [NH-]NC(=S)NCF; 164.3
- C[C](O)C(=O)CC=O: C[C-](O)C(=O)CC=O; 164.9
- C=C(C)C(=N)[CH]C(N)=O: C=C(C)C(=N)[CH-]C(N)=O; 214.4
- N[N]C(=S)NCF: N[N-]C(=S)NCF; 227.1
- CC(C)CC=CC([NH])=O: CC(C)CC=CC([NH-])=O; 275.8
- [C]#CC1CCC(C)CC1: [C-]#CC1CCC(C)CC1; 284.0
- C=C(C)C(=N)CC([NH])=O: C=C(C)C(=N)CC([NH-])=O; 307.2
- CC(O)C(=O)[CH]C=O: CC(O)C(=O)[CH-]C=O; 312.0
- NNC(=S)[N]CF: NNC(=S)[N-]CF; 323.6